**Bond lengths and angles, computed (gas phase, atoms numbered as in the SMILES, hydrogens last)**

COP(=O)(OC)OC (trimethyl phosphate):

| bond | length (Å) |
| --- | --- |
| C1-O2 | 1.434 |
| O2-P3 | 1.571 |
| P3=O4 | 1.459 |
| P3-O5 | 1.571 |
| O5-C6 | 1.434 |
| P3-O7 | 1.571 |
| O7-C8 | 1.434 |
| C1-H9 | 1.084 |
| C1-H10 | 1.088 |
| C1-H11 | 1.087 |
| C6-H12 | 1.087 |
| C6-H13 | 1.084 |
| C6-H14 | 1.088 |
| C8-H15 | 1.088 |
| C8-H16 | 1.087 |
| C8-H17 | 1.084 |

| angle | value (degrees) |
| --- | --- |
| C1-O2-P3 | 118.0 |
| O2-P3-O4 | 115.7 |
| O2-P3-O5 | 102.6 |
| O2-P3-O7 | 102.6 |
| O4-P3-O5 | 115.7 |
| O4-P3-O7 | 115.6 |
| O5-P3-O7 | 102.7 |
| P3-O5-C6 | 118.2 |
| P3-O7-C8 | 118.1 |

COP(=O)(OC)OCBr:

| bond | length (Å) |
| --- | --- |
| C1-O2 | 1.438 |
| O2-P3 | 1.569 |
| P3=O4 | 1.457 |
| P3-O5 | 1.563 |
| O5-C6 | 1.436 |
| P3-O7 | 1.591 |
| O7-C8 | 1.396 |
| C8-Br9 | 1.950 |
| C1-H10 | 1.088 |
| C1-H11 | 1.087 |
| C1-H12 | 1.084 |
| C6-H13 | 1.087 |
| C6-H14 | 1.088 |
| C6-H15 | 1.084 |
| C8-H16 | 1.084 |
| C8-H17 | 1.081 |

| angle | value (degrees) |
| --- | --- |
| C1-O2-P3 | 118.9 |
| O2-P3-O4 | 115.5 |
| O2-P3-O5 | 102.0 |
| O2-P3-O7 | 105.7 |
| O4-P3-O5 | 118.2 |
| O4-P3-O7 | 114.0 |
| O5-P3-O7 | 99.5 |
| P3-O5-C6 | 118.0 |
| P3-O7-C8 | 120.0 |
| O7-C8-Br9 | 111.2 |

COP(=O)(OC)OCC(C)C:

| bond | length (Å) |
| --- | --- |
| C1-O2 | 1.434 |
| O2-P3 | 1.572 |
| P3=O4 | 1.459 |
| P3-O5 | 1.572 |
| O5-C6 | 1.434 |
| P3-O7 | 1.570 |
| O7-C8 | 1.442 |
| C8-C9 | 1.513 |
| C9-C10 | 1.523 |
| C9-C11 | 1.522 |
| C1-H12 | 1.088 |
| C1-H13 | 1.084 |
| C1-H14 | 1.087 |
| C6-H15 | 1.087 |
| C6-H16 | 1.088 |
| C6-H17 | 1.084 |
| C8-H18 | 1.090 |
| C8-H19 | 1.093 |
| C9-H20 | 1.093 |
| C10-H21 | 1.089 |
| C10-H22 | 1.092 |
| C10-H23 | 1.090 |
| C11-H24 | 1.092 |
| C11-H25 | 1.088 |
| C11-H26 | 1.090 |

| angle | value (degrees) |
| --- | --- |
| C1-O2-P3 | 118.0 |
| O2-P3-O4 | 115.5 |
| O2-P3-O5 | 102.6 |
| O2-P3-O7 | 102.7 |
| O4-P3-O5 | 115.6 |
| O4-P3-O7 | 116.0 |
| O5-P3-O7 | 102.5 |
| P3-O5-C6 | 118.0 |
| P3-O7-C8 | 118.0 |
| O7-C8-C9 | 108.7 |
| C8-C9-C10 | 108.9 |
| C8-C9-C11 | 111.2 |
| C10-C9-C11 | 111.3 |